**Computed geometry and vibrations (isolated molecules, Å, at the energy minimum)**

Oc1ccccc1Cc1ccccc1, C13H12O

26
C13H12O
C -1.8517 2.2660 -0.5985
C -0.6842 1.5182 -0.5281
O -0.7409 -1.7499 1.0490
H 2.0165 1.0360 0.5031
H -3.3798 3.2927 0.5098
H 1.3327 0.1041 1.8192
C -0.7311 1.6711 1.8678
C -1.9058 2.4165 1.8003
C 2.1269 -2.1081 -1.9216
H 1.1839 -3.9960 -2.3238
C 0.2138 -1.8201 0.0768
C 2.1088 -0.9727 -1.1200
H 2.8467 -0.1949 -1.2719
C 1.1663 -0.8106 -0.1067
H -2.2870 2.4917 -1.5618
C 0.2247 -2.9617 -0.7159
H 2.8699 -2.2133 -2.6985
H -0.5246 -3.7199 -0.5396
C -0.1063 1.2169 0.7072
H -0.2187 1.1526 -1.4343
H -0.8694 -0.8316 1.3090
H -2.3804 2.7566 2.7098
C 1.1823 -3.1062 -1.7106
C -2.4668 2.7173 0.5663
H -0.2956 1.4396 2.8321
C 1.1702 0.4058 0.7812

Vibrational wavenumbers, cm⁻¹: 31, 48, 64, 168, 209, 260, 295, 309, 394, 412, 435, 456, 480, 533, 547, 590, 625, 633, 711, 734, 742, 767, 789, 825, 864, 866, 882, 917, 952, 959, 991, 992, 1009, 1018, 1050, 1057, 1100, 1118, 1169, 1174, 1195, 1198, 1200, 1224, 1245, 1282, 1306, 1339, 1349, 1369, 1372, 1477, 1489, 1503, 1530, 1532, 1630, 1635, 1652, 1666, 3031, 3077, 3168, 3170, 3176, 3188, 3189, 3197, 3203, 3209, 3212, 3772
Zero-point energy: 134.3 kcal/mol
Entropy at 298.15 K (vibrations below 60 cm^-1 counted as 60): 440.7 J/(mol K)
Rotational constants (GHz): 1.632, 0.416, 0.400

CN(C)[C@H]1CC[C@H](/C=C/[C@@H]2CCCS2)[C@H]2CCC[C@@]21C, C18H31NS

51
C18H31NS
H -3.0238 -2.5241 -6.1787
H 1.3370 4.0533 2.1501
C -4.0000 -1.0355 -4.9367
C 0.2445 -0.7505 -0.1342
S -3.7247 -0.5297 -3.2058
H 3.8887 0.7589 2.2925
H 2.8526 0.3318 0.2150
C -1.2309 -1.0125 -2.1773
H 1.4481 0.0167 -1.7630
C 2.0420 1.0419 0.0405
H -2.6966 -2.5374 -2.3564
H -3.6358 -0.2534 -5.6006
H -0.9395 0.6783 0.8774
H -0.6125 1.7422 3.0406
C -0.1078 0.8058 3.2915
H -0.7643 -2.0667 2.1474
C 2.3509 3.6925 1.9870
H 2.4829 1.8884 -0.4912
H 0.6724 2.2395 1.1440
C 3.8030 1.8314 2.1467
H -5.0660 -1.1693 -5.1034
N 2.4165 2.2627 2.2339
H -0.8484 -1.0225 4.2338
H -1.3046 -1.3759 -4.7967
C 0.9830 0.3839 -0.8457
C -3.2096 -2.3255 -5.1231
C -0.8331 -1.3896 -0.9604
H 1.1952 -1.5483 3.0245
H 0.2479 1.1385 -1.1428
H -3.7762 -3.1644 -4.7158
H -1.3329 -3.0642 -4.2764
C 1.4683 1.5247 1.3811
H -1.3396 -2.2323 -0.4968
H -2.1207 0.0565 3.7128
H 0.4712 0.9790 4.1970
H 4.2748 2.0863 1.1866
C -2.3234 -1.6894 -2.9323
H 2.3680 -1.0967 1.7975
H 2.3739 -0.2956 3.3716
C 0.7637 0.3755 2.1083
H 4.3699 2.3246 2.9359
H -0.7699 -0.1684 -2.6785
C -1.1828 -1.0613 2.0714
C -1.9224 -2.1486 -4.3322
H 0.9649 -1.5368 0.1235
H -2.1970 -1.1656 1.6893
C -0.3199 -0.1825 1.1662
C -1.1419 -0.3350 3.4415
C 1.7335 -0.7057 2.5917
H 2.6594 3.9668 0.9656
H 3.0122 4.2083 2.6830

Vibrational wavenumbers, cm⁻¹: 21, 36, 47, 66, 81, 86, 114, 137, 146, 166, 211, 225, 231, 250, 262, 272, 282, 303, 307, 321, 340, 346, 360, 410, 425, 448, 464, 484, 498, 511, 530, 560, 617, 652, 665, 701, 723, 739, 794, 840, 860, 862, 870, 871, 901, 905, 916, 924, 945, 964, 985, 996, 1003, 1006, 1020, 1037, 1044, 1054, 1060, 1063, 1070, 1079, 1113, 1120, 1125, 1129, 1144, 1156, 1156, 1180, 1190, 1191, 1200, 1220, 1227, 1242, 1251, 1256, 1268, 1282, 1295, 1296, 1298, 1306, 1320, 1324, 1327, 1330, 1332, 1338, 1350, 1360, 1367, 1379, 1384, 1399, 1402, 1407, 1427, 1443, 1475, 1485, 1487, 1490, 1492, 1493, 1498, 1501, 1507, 1508, 1509, 1517, 1519, 1523, 1532, 1711, 2934, 2954, 2968, 2998, 3007, 3017, 3033, 3034, 3035, 3041, 3046, 3046, 3056, 3063, 3064, 3066, 3069, 3076, 3081, 3090, 3094, 3101, 3102, 3113, 3116, 3118, 3120, 3125, 3126, 3147, 3157
Zero-point energy: 291.5 kcal/mol
Entropy at 298.15 K (vibrations below 60 cm^-1 counted as 60): 614.2 J/(mol K)
Rotational constants (GHz): 0.635, 0.127, 0.119